# Computed conformers (isolated molecules, atoms numbered as in the SMILES, hydrogens last, from a machine-learned potential, ±0.4 kJ/mol)

## COC[C@H](C#N)CBr

conformer: shape | ΔE (kJ/mol)
1: C1-O2-C3-C4 -178°; O2-C3-C4-C5 -176°; C3-C4-C7-Br8 62° | 0.0
2: C1-O2-C3-C4 -178°; O2-C3-C4-C5 67°; C3-C4-C7-Br8 -65° | 0.2
3: C1-O2-C3-C4 178°; O2-C3-C4-C5 -175°; C3-C4-C7-Br8 -173° | 2.7
4: C1-O2-C3-C4 176°; O2-C3-C4-C5 -65°; C3-C4-C7-Br8 -68° | 5.1
5: C1-O2-C3-C4 81°; O2-C3-C4-C5 -177°; C3-C4-C7-Br8 -171° | 7.0

## COC[C@H](C#N)CC(=O)OC

1: C1-O2-C3-C4 -176°; O2-C3-C4-C5 68°; C3-C4-C7-C8 -68°; C4-C7-C8-O9 -14°; C7-C8-O10-C11 178° | 0.0
2: C1-O2-C3-C4 -175°; O2-C3-C4-C5 179°; C3-C4-C7-C8 -79°; C4-C7-C8-O9 -45°; C7-C8-O10-C11 179° | 3.7
3: C1-O2-C3-C4 -175°; O2-C3-C4-C5 68°; C3-C4-C7-C8 -166°; C4-C7-C8-O9 26°; C7-C8-O10-C11 -178° | 4.1
4: C1-O2-C3-C4 178°; O2-C3-C4-C5 -63°; C3-C4-C7-C8 -73°; C4-C7-C8-O9 -8°; C7-C8-O10-C11 178° | 4.5
5: C1-O2-C3-C4 -170°; O2-C3-C4-C5 -172°; C3-C4-C7-C8 -64°; C4-C7-C8-O9 125°; C7-C8-O10-C11 177° | 4.5

## COC[C@H](C#N)C[C@H]1CO1

1: C1-O2-C3-C4 -168°; O2-C3-C4-C5 -174°; C3-C4-C7-C8 64°; C4-C7-C8-C9 -148° | 0.0
2: C1-O2-C3-C4 -175°; O2-C3-C4-C5 72°; C3-C4-C7-C8 -55°; C4-C7-C8-C9 -131° | 3.0
3: C1-O2-C3-C4 173°; O2-C3-C4-C5 -67°; C3-C4-C7-C8 60°; C4-C7-C8-C9 -148° | 3.1
4: C1-O2-C3-C4 -179°; O2-C3-C4-C5 -174°; C3-C4-C7-C8 -176°; C4-C7-C8-C9 92° | 4.3
5: C1-O2-C3-C4 72°; O2-C3-C4-C5 -179°; C3-C4-C7-C8 -73°; C4-C7-C8-C9 -130° | 6.1

## COC[C@H](C#N)C[C@@H]1CO1

1: C1-O2-C3-C4 179°; O2-C3-C4-C5 -176°; C3-C4-C7-C8 -176°; C4-C7-C8-C9 139° | 0.0
2: C1-O2-C3-C4 -176°; O2-C3-C4-C5 66°; C3-C4-C7-C8 -173°; C4-C7-C8-C9 141° | 0.9
3: C1-O2-C3-C4 72°; O2-C3-C4-C5 178°; C3-C4-C7-C8 -173°; C4-C7-C8-C9 139° | 2.3
4: C1-O2-C3-C4 -179°; O2-C3-C4-C5 -179°; C3-C4-C7-C8 60°; C4-C7-C8-C9 -96° | 2.4
5: C1-O2-C3-C4 175°; O2-C3-C4-C5 64°; C3-C4-C7-C8 -67°; C4-C7-C8-C9 147° | 3.5

## COC[C@H](C#N)COc1ccccc1

1: C1-O2-C3-C4 -179°; O2-C3-C4-C5 63°; C3-C4-C7-O8 -64°; C4-C7-O8-C9 178°; C7-O8-C9-C10 1° | 0.0
2: C1-O2-C3-C4 178°; O2-C3-C4-C5 -175°; C3-C4-C7-O8 -175°; C4-C7-O8-C9 -179°; C7-O8-C9-C10 -2° | 2.4
3: C1-O2-C3-C4 -178°; O2-C3-C4-C5 63°; C3-C4-C7-O8 -62°; C4-C7-O8-C9 -77°; C7-O8-C9-C10 175° | 2.9
4: C1-O2-C3-C4 180°; O2-C3-C4-C5 63°; C3-C4-C7-O8 -60°; C4-C7-O8-C9 -74°; C7-O8-C9-C10 -9° | 2.9

## COC[C@H](C#N)CS(C)(=O)=O

1: C1-O2-C3-C4 -176°; O2-C3-C4-C5 68°; C3-C4-C7-S8 -164°; C4-C7-S8-C9 -80° | 0.0
2: C1-O2-C3-C4 174°; O2-C3-C4-C5 67°; C3-C4-C7-S8 -70°; C4-C7-S8-C9 -169° | 1.7
3: C1-O2-C3-C4 -172°; O2-C3-C4-C5 72°; C3-C4-C7-S8 -65°; C4-C7-S8-C9 92° | 3.4
4: C1-O2-C3-C4 179°; O2-C3-C4-C5 65°; C3-C4-C7-S8 -85°; C4-C7-S8-C9 -77° | 6.9
5: C1-O2-C3-C4 179°; O2-C3-C4-C5 -60°; C3-C4-C7-S8 -69°; C4-C7-S8-C9 -165° | 7.9